# Computed enthalpies of homolysis (isolated molecules, 298.15 K, machine-learned potential, ±0.02 eV)

## O=NCCCl

bond	radicals formed	enthalpy of homolysis (eV)
C-N	[N]=O + [CH2]CCl	1.648
C-C	[CH2]N=O + [CH2]Cl	2.496
C-H	O=N[CH]CCl + hydrogen atom, [H]	3.043
C-Cl	[CH2]CN=O + chlorine atom, [Cl]	3.552
C-H	O=NC[CH]Cl + hydrogen atom, [H]	4.127

## 2-methoxycarbonylthiophene, COC(=O)c1cccs1

bond	radicals formed	enthalpy of homolysis (eV)
C-O	methyl radical, [CH3] + [O]C(=O)c1cccs1	3.841
C-H	[CH2]OC(=O)c1cccs1 + hydrogen atom, [H]	4.304
C-O	methoxy radical, C[O] + O=[C]c1cccs1	4.304
C-C	CO[C]=O + [c]1cccs1	4.885
C-H	COC(=O)c1c[c]cs1 + hydrogen atom, [H]	5.027
C-H	COC(=O)c1[c]ccs1 + hydrogen atom, [H]	5.065
C-H	COC(=O)c1cc[c]s1 + hydrogen atom, [H]	5.090

## CSC1CC1CF

bond	radicals formed	enthalpy of homolysis (eV)
C-S	methyl radical, [CH3] + FCC1CC1[S]	3.094
C-S	C[S] + FCC1[CH]C1	3.599
C-H	[CH2]SC1CC1CF + hydrogen atom, [H]	4.093
C-H	CSC1CC1[CH]F + hydrogen atom, [H]	4.259
C-H	CS[C]1CC1CF + hydrogen atom, [H]	4.318
C-C	CSC1[CH]C1 + [CH2]F	4.384
C-H	CSC1C[C]1CF + hydrogen atom, [H]	4.639
C-H	CSC1[CH]C1CF + hydrogen atom, [H]	4.716
C-F	[CH2]C1CC1SC + fluorine atom, [F]	4.770

## N#CC1CSCS1

bond	radicals formed	enthalpy of homolysis (eV)
C-H	N#C[C]1CSCS1 + hydrogen atom, [H]	3.600
C-H	N#CC1CS[CH]S1 + hydrogen atom, [H]	3.799
C-H	N#CC1[CH]SCS1 + hydrogen atom, [H]	3.975
C-C	[C]#N + [CH]1CSCS1	4.682

## CCC(O)CSC

bond	radicals formed	enthalpy of homolysis (eV)
C-S	CCC(O)C[S] + methyl radical, [CH3]	3.202
C-S	[CH2]C(O)CC + C[S]	3.275
C-C	CC[CH]O + [CH2]SC	3.527
C-C	ethyl radical, [CH2]C + CSC[CH]O	3.686
C-C	methyl radical, [CH3] + [CH2]C(O)CSC	3.934
C-H	CC[C](O)CSC + hydrogen atom, [H]	4.030
C-H	[CH2]SCC(O)CC + hydrogen atom, [H]	4.076
C-H	CCC(O)[CH]SC + hydrogen atom, [H]	4.141
C-O	CC[CH]CSC + hydroxyl radical, [OH]	4.183
C-H	C[CH]C(O)CSC + hydrogen atom, [H]	4.335
C-H	[CH2]CC(O)CSC + hydrogen atom, [H]	4.402
O-H	CCC([O])CSC + hydrogen atom, [H]	4.673

## NC1CCCCOC1

bond	radicals formed	enthalpy of homolysis (eV)
C-N	amino radical, [NH2] + [CH]1CCCCOC1	3.626
C-H	N[C]1CCCCOC1 + hydrogen atom, [H]	3.979
C-H	NC1CCC[CH]OC1 + hydrogen atom, [H]	4.061
C-H	NC1C[CH]CCOC1 + hydrogen atom, [H]	4.191
C-H	NC1CC[CH]COC1 + hydrogen atom, [H]	4.193
C-H	NC1[CH]CCCOC1 + hydrogen atom, [H]	4.210
C-H	NC1[CH]OCCCC1 + hydrogen atom, [H]	4.231
N-H	[NH]C1CCCCOC1 + hydrogen atom, [H]	4.368

## CSc1c[nH]c(N)n1

bond	radicals formed	enthalpy of homolysis (eV)
C-S	methyl radical, [CH3] + Nc1nc([S])c[nH]1	2.739
N-H	CSC1=C[N]C(N)=N1 + hydrogen atom, [H]	3.222
N-H	CSc1c[nH]c([NH])n1 + hydrogen atom, [H]	3.533
C-S	C[S] + Nc1n[c]c[nH]1	3.981
C-H	[CH2]Sc1c[nH]c(N)n1 + hydrogen atom, [H]	4.109
C-N	CSc1c[nH][c]n1 + amino radical, [NH2]	4.762
C-H	CSc1[c][nH]c(N)n1 + hydrogen atom, [H]	4.913

## CC#CC=CC(=O)OC

bond	radicals formed	enthalpy of homolysis (eV)
C-H	[CH2]C#CC=CC(=O)OC + hydrogen atom, [H]	3.782
C-O	CC#CC=CC([O])=O + methyl radical, [CH3]	3.821
C-H	[CH2]OC(=O)C=CC#CC + hydrogen atom, [H]	4.290
C-O	CC#CC=C[C]=O + methoxy radical, C[O]	4.328
C-H	CC#C[C]=CC(=O)OC + hydrogen atom, [H]	4.424
C-C	[CH]=CC#CC + CO[C]=O	4.686
C-H	CC#CC=[C]C(=O)OC + hydrogen atom, [H]	4.950
C-C	methyl radical, [CH3] + [C]#CC=CC(=O)OC	5.440
C-C	[C]#CC + [CH]=CC(=O)OC	6.054